**Conformers, calculated (gas phase, atoms numbered as in the SMILES, hydrogens last, ±0.1 kcal/mol)**

**C#CCNC(=O)[C@@H](N)Br**

{"conformer": "1", "shape": "C2-C3-N4-C5 169°; C3-N4-C5-O6 -9°; N4-C5-C7-N8 156°; C5-C7-N8-H15 170°", "relative_energy_kcal_per_mol": 0.00}
{"conformer": "2", "shape": "C2-C3-N4-C5 -77°; C3-N4-C5-O6 178°; N4-C5-C7-N8 157°; C5-C7-N8-H15 170°", "relative_energy_kcal_per_mol": 2.23}
{"conformer": "3", "shape": "C2-C3-N4-C5 177°; C3-N4-C5-O6 -4°; N4-C5-C7-N8 8°; C5-C7-N8-H15 -167°", "relative_energy_kcal_per_mol": 2.42}
{"conformer": "4", "shape": "C2-C3-N4-C5 174°; C3-N4-C5-O6 -176°; N4-C5-C7-N8 154°; C5-C7-N8-H15 39°", "relative_energy_kcal_per_mol": 3.09}

**CC(=O)Nc1cccc(C(=O)OCN)c1**

{"conformer": "1", "shape": "C1-C2-N4-C5 177°; C2-N4-C5-C6 3°; C8-C9-C10-O11 -179°; C9-C10-O12-C13 -180°; C10-O12-C13-N14 72°", "relative_energy_kcal_per_mol": 0.00}
{"conformer": "2", "shape": "C1-C2-N4-C5 -178°; C2-N4-C5-C6 173°; C8-C9-C10-O11 -2°; C9-C10-O12-C13 179°; C10-O12-C13-N14 -72°", "relative_energy_kcal_per_mol": 0.83}
{"conformer": "3", "shape": "C1-C2-N4-C5 178°; C2-N4-C5-C6 2°; C8-C9-C10-O11 2°; C9-C10-O12-C13 -180°; C10-O12-C13-N14 -178°", "relative_energy_kcal_per_mol": 2.10}
{"conformer": "4", "shape": "C1-C2-N4-C5 0°; C2-N4-C5-C6 139°; C8-C9-C10-O11 -177°; C9-C10-O12-C13 -180°; C10-O12-C13-N14 -179°", "relative_energy_kcal_per_mol": 4.39}
{"conformer": "5", "shape": "C1-C2-N4-C5 0°; C2-N4-C5-C6 136°; C8-C9-C10-O11 3°; C9-C10-O12-C13 -179°; C10-O12-C13-N14 -178°", "relative_energy_kcal_per_mol": 4.53}

**CC(C)(C)c1cccc(C(=O)OCC(N)=O)c1**

{"conformer": "1", "shape": "C1-C2-C5-C6 60°; C8-C9-C10-O11 -180°; C9-C10-O12-C13 175°; C10-O12-C13-C14 88°; O12-C13-C14-N15 -59°; hydrogen bond N15-H···O11 2.05 Å", "relative_energy_kcal_per_mol": 0.00}
{"conformer": "2", "shape": "C1-C2-C5-C6 -178°; C8-C9-C10-O11 1°; C9-C10-O12-C13 176°; C10-O12-C13-C14 88°; O12-C13-C14-N15 -57°; hydrogen bond N15-H···O11 2.07 Å", "relative_energy_kcal_per_mol": 0.05}
{"conformer": "3", "shape": "C1-C2-C5-C6 180°; C8-C9-C10-O11 179°; C9-C10-O12-C13 179°; C10-O12-C13-C14 179°; O12-C13-C14-N15 -1°", "relative_energy_kcal_per_mol": 0.29}
{"conformer": "4", "shape": "C1-C2-C5-C6 -3°; C8-C9-C10-O11 -7°; C9-C10-O12-C13 178°; C10-O12-C13-C14 169°; O12-C13-C14-N15 -11°", "relative_energy_kcal_per_mol": 0.41}
{"conformer": "5", "shape": "C1-C2-C5-C6 1°; C8-C9-C10-O11 -3°; C9-C10-O12-C13 179°; C10-O12-C13-C14 87°; O12-C13-C14-N15 10°", "relative_energy_kcal_per_mol": 0.44}

**FC(F)(F)OCOc1ncco1**

{"conformer": "1", "shape": "F1-C2-O5-C6 178°; C2-O5-C6-O7 -87°; O5-C6-O7-C8 -79°; C6-O7-C8-N9 -6°", "relative_energy_kcal_per_mol": 0.00}
{"conformer": "2", "shape": "F1-C2-O5-C6 55°; C2-O5-C6-O7 -91°; O5-C6-O7-C8 -178°; C6-O7-C8-N9 0°", "relative_energy_kcal_per_mol": 1.02}
{"conformer": "3", "shape": "F1-C2-O5-C6 63°; C2-O5-C6-O7 -159°; O5-C6-O7-C8 80°; C6-O7-C8-N9 10°", "relative_energy_kcal_per_mol": 1.44}
{"conformer": "4", "shape": "F1-C2-O5-C6 60°; C2-O5-C6-O7 -179°; O5-C6-O7-C8 -180°; C6-O7-C8-N9 0°", "relative_energy_kcal_per_mol": 3.02}
{"conformer": "5", "shape": "F1-C2-O5-C6 60°; C2-O5-C6-O7 84°; O5-C6-O7-C8 69°; C6-O7-C8-N9 -165°", "relative_energy_kcal_per_mol": 3.08}

**CN(CCSc1ccccc1)c1[nH]nc(O)c1CBr**

{"conformer": "1", "shape": "C1-N2-C3-C4 -94°; N2-C3-C4-S5 62°; C3-C4-S5-C6 -90°; C4-S5-C6-C7 136°; C1-N2-C12-N13 13°", "relative_energy_kcal_per_mol": 0.00}
{"conformer": "2", "shape": "C1-N2-C3-C4 73°; N2-C3-C4-S5 177°; C3-C4-S5-C6 -72°; C4-S5-C6-C7 102°; C1-N2-C12-N13 5°", "relative_energy_kcal_per_mol": 0.52}
{"conformer": "3", "shape": "C1-N2-C3-C4 71°; N2-C3-C4-S5 63°; C3-C4-S5-C6 -81°; C4-S5-C6-C7 -60°; C1-N2-C12-N13 -163°", "relative_energy_kcal_per_mol": 0.55}
{"conformer": "4", "shape": "C1-N2-C3-C4 78°; N2-C3-C4-S5 -179°; C3-C4-S5-C6 66°; C4-S5-C6-C7 -117°; C1-N2-C12-N13 11°", "relative_energy_kcal_per_mol": 2.76}

**C#CCC1=C[C@@H]([SiH3])C1**

{"conformer": "1", "shape": "C2-C3-C4-C5 126°", "relative_energy_kcal_per_mol": 0.00}
{"conformer": "2", "shape": "C2-C3-C4-C5 -124°", "relative_energy_kcal_per_mol": 0.02}